Electron affinities of radicals (computed, isolated molecules, 298.15 K, ±0.02 eV):

radical: anion, electron affinity (eV)
CCOC1CCC(O)[N]1: CCOC1CCC(O)[N-]1, 1.860
CCOC1CCC([O])N1: CCOC1CCC([O-])N1, 2.100